Reaction energies, computed (gas phase, 298.15 K, ±0.7 kcal/mol)

| reaction | type | heat of reaction (kcal/mol) |
| --- | --- | --- |
| CN(C)C12ONCC1CCC2Cc1cnnc2ccccc12 + methane, C → CC1CCC2CNOC12N(C)C + Cc1cnnc2ccccc12 | exchange of groups with methane | 3.5 |
| CN(C)C12ONCC1CCC2Cc1cnnc2ccccc12 + nitric acid, O[N+](=O)[O-] → CN(C)C12ONCC1CCC2Cc1cnnc2ccc([N+](=O)[O-])cc12 + water, O | nitration of the aromatic ring with nitric acid | -29.2 |
| CCOC(=O)CS(C)(=O)=O + chlorine, ClCl → CS(=O)(=O)CC(=O)OCCCl + hydrogen chloride, Cl | chlorination of a saturated carbon | -26.7 |
| CCOC(=O)CS(C)(=O)=O + water, O → ethanol, CCO + CS(=O)(=O)CC(=O)O | hydrolysis of the C(=O)-O bond | 6.1 |
| CC(=O)Oc1ccc2cc[nH]c2c1 + chlorine, ClCl → O=C(CCl)Oc1ccc2cc[nH]c2c1 + hydrogen chloride, Cl | chlorination of a saturated carbon | -23.0 |
| CC(=O)Oc1ccc2cc[nH]c2c1 + water, O → acetic acid, CC(=O)O + Oc1ccc2cc[nH]c2c1 | hydrolysis of the C(=O)-O bond | -1.6 |
| CN(C)CNC(=O)OCCl + chlorine, ClCl → CN(CCl)CNC(=O)OCCl + hydrogen chloride, Cl | chlorination of a saturated carbon | -31.2 |
| CN(C)CNC(=O)OCCl + water, O → CN(C)CNC(=O)O + OCCl | hydrolysis of the C(=O)-O bond | 1.1 |